**Reaction enthalpies from bond strengths, computed (isolated molecules, 298.15 K, bond dissociation enthalpies in kJ/mol, machine-learned potential, ±2 kJ/mol)**

Cc1cccnc1C(=O)O + hydrogen peroxide, OO → Cc1cccnc1O + O=C(O)O; broken C-C in Cc1cccnc1C(=O)O 425.7, O-O in hydrogen peroxide, OO 209.5; formed C-O in Cc1cccnc1O 481.9, C-O in O=C(O)O 465.2; ΔH 635.2 - 947.1 = -311.9 kJ/mol

Cc1cccnc1C(N)=O + hydrogen bromide, Br → NC(=O)c1ncccc1Br + methane, C; broken C-C in Cc1cccnc1C(N)=O 438.7, Br-H in hydrogen bromide, Br 364.7; formed C-Br in NC(=O)c1ncccc1Br 326.8, C-H in methane, C 438.0; ΔH 803.4 - 764.8 = 38.6 kJ/mol